Tautomeric equilibria (computed, isolated molecules, 298.15 K, ±1.7 to 4 kJ/mol)

tautomer A                                   tautomer B                                   ΔH (A to B) (kJ/mol)  ΔG (A to B) (kJ/mol)
CC(=O)NCN=CCS                                CC(O)=NCN=CCS                                45.6                  49.0
CC(=O)NCN=CCS                                C=C(O)NCN=CCS                                106.5                 111.5
CC(=Cc1ncn[nH]1)c1cccc2c(O)cc(C(F)(F)F)cc12  CC(=Cc1ncn[nH]1)c1cccc2c1C=C(C(F)(F)F)CC2=O  45.6                  40.8
CC(=Cc1ncn[nH]1)c1cccc2c(O)cc(C(F)(F)F)cc12  CC(=Cc1nc[nH]n1)c1cccc2c1C=C(C(F)(F)F)CC2=O  42.8                  40.1
CC(=Cc1ncn[nH]1)c1cccc2c(O)cc(C(F)(F)F)cc12  CC(=Cc1nnc[nH]1)c1cccc2c1C=C(C(F)(F)F)CC2=O  60.3                  57.3
CC(=Cc1ncn[nH]1)c1cccc2c(O)cc(C(F)(F)F)cc12  CC(=Cc1ncn[nH]1)c1cccc2c1CC(C(F)(F)F)=CC2=O  39.9                  38.3